**Computed enthalpies of homolysis (gas phase, 298.15 K, ±2 kJ/mol)**

c1nc2c(c3c1CSCN3)CC2

bond	radicals formed	enthalpy of homolysis (kJ/mol)
C-H	[c]1nc2c(c3c1CSCN3)CC2 + [H]	449.8
C-H	[CH]1SCNc2c1cnc1c2CC1 + [H]	344.0
C-H	[CH]1Nc2c(cnc3c2CC3)CS1 + [H]	359.5
N-H	c1nc2c(c3c1CSC[N]3)CC2 + [H]	378.7
C-H	[CH]1Cc2ncc3c(c21)NCSC3 + [H]	386.5
C-H	[CH]1Cc2c1ncc1c2NCSC1 + [H]	395.2

CN(C)c1snc2ccccc12

bond	radicals formed	enthalpy of homolysis (kJ/mol)
C-N	[CH3] + C[N]c1snc2ccccc12	246.8
C-N	C[N]C + [c]1snc2ccccc12	415.4
C-H	[CH2]N(C)c1snc2ccccc12 + [H]	380.9
C-H	CN(C)c1snc2[c]cccc12 + [H]	479.6
C-H	CN(C)c1snc2c[c]ccc12 + [H]	470.5
C-H	CN(C)c1snc2cc[c]cc12 + [H]	472.9
C-H	CN(C)c1snc2ccc[c]c12 + [H]	463.6